**Conformers, calculated (gas phase, atoms numbered as in the SMILES, hydrogens last, ±0.1 kcal/mol)**

COC(=O)[C@@H]1CC[C@@](/C=N\O)(CCCC2CCC2)[C@H](C(N)=O)[C@@H]1Cl

{"conformer": "1", "shape": "C1-O2-C3-O4 3°; O2-C3-C5-C6 177°; C7-C8-C9-N10 63°; C9-N10-O11-H34 180°; C7-C8-C12-C13 -165°; C3 on C5 equatorial; C9 on C8 axial; C12 on C8 equatorial; C20 on C19 equatorial; Cl24 on C23 axial", "relative_energy_kcal_per_mol": 0.00}
{"conformer": "2", "shape": "C1-O2-C3-O4 -1°; O2-C3-C5-C6 -9°; C7-C8-C9-N10 159°; C9-N10-O11-H34 -180°; C7-C8-C12-C13 -67°; C3 on C5 equatorial; C9 on C8 axial; C12 on C8 equatorial; C20 on C19 equatorial; Cl24 on C23 axial", "relative_energy_kcal_per_mol": 0.20}
{"conformer": "3", "shape": "C1-O2-C3-O4 -2°; O2-C3-C5-C6 -1°; C7-C8-C9-N10 55°; C9-N10-O11-H34 179°; C7-C8-C12-C13 67°; C3 on C5 equatorial; C9 on C8 axial; C12 on C8 equatorial; C20 on C19 equatorial; Cl24 on C23 axial", "relative_energy_kcal_per_mol": 1.12}
{"conformer": "4", "shape": "C1-O2-C3-O4 -2°; O2-C3-C5-C6 3°; C7-C8-C9-N10 64°; C9-N10-O11-H34 179°; C7-C8-C12-C13 -163°; C3 on C5 equatorial; C9 on C8 axial; C12 on C8 equatorial; C20 on C19 equatorial; Cl24 on C23 axial", "relative_energy_kcal_per_mol": 1.24}

COC(=O)[C@@H]1CC[C@@](/C=N\O)(CCCC2CCC2)[C@H](C(N)=O)[C@H]1Cl

{"conformer": "1", "shape": "C1-O2-C3-O4 -3°; O2-C3-C5-C6 77°; C7-C8-C9-N10 153°; C9-N10-O11-H34 173°; C7-C8-C12-C13 -65°; C3 on C5 equatorial; C9 on C8 axial; C12 on C8 equatorial; C20 on C19 equatorial; Cl24 on C23 equatorial", "relative_energy_kcal_per_mol": 0.00}
{"conformer": "2", "shape": "C1-O2-C3-O4 -3°; O2-C3-C5-C6 72°; C7-C8-C9-N10 175°; C9-N10-O11-H34 -175°; C7-C8-C12-C13 -60°", "relative_energy_kcal_per_mol": 1.12}
{"conformer": "3", "shape": "C1-O2-C3-O4 0°; O2-C3-C5-C6 -91°; C7-C8-C9-N10 -84°; C9-N10-O11-H34 -175°; C7-C8-C12-C13 178°; C3 on C5 equatorial; C9 on C8 axial; C12 on C8 equatorial; C20 on C19 equatorial; Cl24 on C23 equatorial", "relative_energy_kcal_per_mol": 2.70}
{"conformer": "4", "shape": "C1-O2-C3-O4 9°; O2-C3-C5-C6 -180°; C7-C8-C9-N10 -34°; C9-N10-O11-H34 179°; C7-C8-C12-C13 -59°; C3 on C5 axial; C9 on C8 equatorial; C12 on C8 axial; C20 on C19 axial; Cl24 on C23 axial", "relative_energy_kcal_per_mol": 2.99}
{"conformer": "5", "shape": "C1-O2-C3-O4 -1°; O2-C3-C5-C6 -88°; C7-C8-C9-N10 -57°; C9-N10-O11-H34 173°; C7-C8-C12-C13 178°; hydrogen bond N21-H···O11 2.05 Å", "relative_energy_kcal_per_mol": 3.06}

O=C(c1c[nH]nn1)[C@@H]1SCO[C@@H]2CCCS[C@@H]21

{"conformer": "1", "shape": "O1-C2-C3-C4 8°; O1-C2-C8-S9 6°; C2 on C8 equatorial; C13 on C12 equatorial; S16 on C17 axial; O11 on C12 axial; C8 on C17 equatorial", "relative_energy_kcal_per_mol": 0.00}
{"conformer": "2", "shape": "O1-C2-C3-C4 9°; O1-C2-C8-S9 5°", "relative_energy_kcal_per_mol": 3.25}
{"conformer": "3", "shape": "O1-C2-C3-C4 -15°; O1-C2-C8-S9 113°; C2 on C8 equatorial; C13 on C12 equatorial; S16 on C17 axial; O11 on C12 axial; C8 on C17 equatorial", "relative_energy_kcal_per_mol": 4.33}
{"conformer": "4", "shape": "O1-C2-C3-C4 8°; O1-C2-C8-S9 4°", "relative_energy_kcal_per_mol": 4.62}
{"conformer": "5", "shape": "O1-C2-C3-C4 7°; O1-C2-C8-S9 8°", "relative_energy_kcal_per_mol": 4.71}

CO[C@@H]1CCC=C1[N+](=O)[O-]

{"conformer": "1", "shape": "C1-O2-C3-C4 -89°; C6-C7-N8-O9 175°", "relative_energy_kcal_per_mol": 0.00}
{"conformer": "2", "shape": "C1-O2-C3-C4 57°; C6-C7-N8-O9 -12°", "relative_energy_kcal_per_mol": 1.42}

COC(=O)[C@@H](C=O)/C=C/C(C)=O

{"conformer": "1", "shape": "C1-O2-C3-O4 0°; O2-C3-C5-C6 68°; C3-C5-C6-O7 121°; C3-C5-C8-C9 120°; C8-C9-C10-C11 -1°", "relative_energy_kcal_per_mol": 0.00}
{"conformer": "2", "shape": "C1-O2-C3-O4 -2°; O2-C3-C5-C6 150°; C3-C5-C6-O7 132°; C3-C5-C8-C9 107°; C8-C9-C10-C11 -1°", "relative_energy_kcal_per_mol": 0.54}
{"conformer": "3", "shape": "C1-O2-C3-O4 -2°; O2-C3-C5-C6 152°; C3-C5-C6-O7 151°; C3-C5-C8-C9 12°; C8-C9-C10-C11 0°", "relative_energy_kcal_per_mol": 0.89}
{"conformer": "4", "shape": "C1-O2-C3-O4 2°; O2-C3-C5-C6 -41°; C3-C5-C6-O7 140°; C3-C5-C8-C9 16°; C8-C9-C10-C11 -1°", "relative_energy_kcal_per_mol": 1.18}

COC(=O)[C@@H](C=O)/C=C\C(C)=O

{"conformer": "1", "shape": "C1-O2-C3-O4 4°; O2-C3-C5-C6 82°; C3-C5-C6-O7 3°; C3-C5-C8-C9 157°; C8-C9-C10-C11 -163°", "relative_energy_kcal_per_mol": 0.00}
{"conformer": "2", "shape": "C1-O2-C3-O4 1°; O2-C3-C5-C6 56°; C3-C5-C6-O7 92°; C3-C5-C8-C9 172°; C8-C9-C10-C11 -175°", "relative_energy_kcal_per_mol": 0.59}
{"conformer": "3", "shape": "C1-O2-C3-O4 -3°; O2-C3-C5-C6 71°; C3-C5-C6-O7 128°; C3-C5-C8-C9 66°; C8-C9-C10-C11 179°", "relative_energy_kcal_per_mol": 0.62}
{"conformer": "4", "shape": "C1-O2-C3-O4 4°; O2-C3-C5-C6 26°; C3-C5-C6-O7 -128°; C3-C5-C8-C9 -45°; C8-C9-C10-C11 159°", "relative_energy_kcal_per_mol": 1.79}